Computed electron affinities of radicals (gas phase, 298.15 K, ±0.5 kcal/mol)

radical: anion; electron affinity (kcal/mol)
[CH2]C(=O)NCCC(C)S(C)(=O)=O: [CH2-]C(=O)NCCC(C)S(C)(=O)=O; 46.6
[O]CC1CCC(Cl)C1: [O-]CC1CCC(Cl)C1; 51.5
C[C](CCNC(C)=O)S(C)(=O)=O: CC(=O)NCC[C-](C)S(C)(=O)=O; 52.0
[CH2]C(=O)c1ccncc1Br: [CH2-]C(=O)c1ccncc1Br; 56.4
CC(=O)[N]CCC(C)S(C)(=O)=O: CC(=O)[N-]CCC(C)S(C)(=O)=O; 75.4